## Computed enthalpies of homolysis (isolated molecules, 298.15 K, ±2 kJ/mol)

### COc1ccc(C(C)F)cc1

bond: radicals formed | enthalpy of homolysis (kJ/mol)
C-O: [CH3] + CC(F)c1ccc([O])cc1 | 270.9
C-O: C[O] + CC(F)c1cc[c]cc1 | 426.8
C-C: COc1cc[c]cc1 + C[CH]F | 434.4
C-C: COc1ccc([CH]F)cc1 + [CH3] | 336.1
C-F: C[CH]c1ccc(OC)cc1 + [F] | 427.1
C-H: [CH2]Oc1ccc(C(C)F)cc1 + [H] | 408.7
C-H: COc1[c]cc(C(C)F)cc1 + [H] | 471.4
C-H: COc1c[c]c(C(C)F)cc1 + [H] | 471.0
C-H: COc1ccc([C](C)F)cc1 + [H] | 364.7
C-H: [CH2]C(F)c1ccc(OC)cc1 + [H] | 432.5

### COc1ccc(C(F)CC=O)cc1

C-O: [CH3] + [O]c1ccc(C(F)CC=O)cc1 | 273.0
C-O: C[O] + O=CCC(F)c1cc[c]cc1 | 427.4
C-C: COc1cc[c]cc1 + O=CC[CH]F | 439.4
C-F: COc1ccc([CH]CC=O)cc1 + [F] | 424.8
C-C: COc1ccc([CH]F)cc1 + [CH2]C=O | 302.4
C-C: [CH2]C(F)c1ccc(OC)cc1 + [CH]=O | 353.2
C-H: [CH2]Oc1ccc(C(F)CC=O)cc1 + [H] | 408.9
C-H: COc1[c]cc(C(F)CC=O)cc1 + [H] | 471.8
C-H: COc1c[c]c(C(F)CC=O)cc1 + [H] | 472.3
C-H: COc1ccc([C](F)CC=O)cc1 + [H] | 366.1
C-H: COc1ccc(C(F)[CH]C=O)cc1 + [H] | 385.3
C-H: COc1ccc(C(F)C[C]=O)cc1 + [H] | 375.1